Geometry, calculated (isolated molecules, Å, at the energy minimum)

22
C9H9NO3
H -1.390 3.043 -3.587
O -0.762 1.786 -2.145
C 1.269 0.266 -1.088
H 3.257 -0.532 -0.981
H -2.635 1.890 -3.031
O -2.211 1.158 -0.551
H -1.171 -0.237 1.191
C -1.105 1.120 -1.033
C 0.024 0.336 -0.467
H -1.394 -1.970 2.368
C -0.199 -0.341 0.729
C 2.069 -1.145 0.693
H 1.432 0.792 -2.017
C 0.819 -1.087 1.311
H 2.851 -1.717 1.171
C 0.652 -1.829 2.602
H -2.204 3.273 -2.013
N -0.629 -2.046 3.010
C -1.825 2.547 -2.727
H -0.746 -2.634 3.816
O 1.611 -2.196 3.254
C 2.289 -0.477 -0.504
SMILES: COC(=O)c1cccc(C(N)=O)c1

29
C7H18NOPSi
P -1.479 0.037 1.637
H -0.136 -1.873 -2.942
H -1.813 -1.139 -0.474
H 0.782 -0.898 1.725
C 2.870 1.003 0.027
H 0.514 2.535 -1.711
C 0.176 2.225 -0.721
H -1.256 -0.096 4.053
H -1.379 -0.055 -3.738
H -2.897 -1.721 0.786
H -2.662 -0.997 3.489
H -0.924 0.909 -2.492
O 1.339 -0.383 -2.786
C -1.616 -0.774 3.280
H -0.908 2.114 -0.724
H 3.313 1.269 -0.933
C 0.018 -0.874 -2.552
H -1.039 -1.700 3.323
H -1.204 -2.252 0.778
N -1.107 -0.045 -2.765
H 3.049 1.822 0.725
H 3.392 0.122 0.404
H 1.384 -1.660 -1.081
H 0.411 3.032 -0.025
C 0.354 0.081 1.478
Si 1.045 0.671 -0.163
H 0.716 0.784 2.237
C 0.928 -0.727 -1.415
C -1.872 -1.411 0.579
SMILES: CP(C)C[Si](C)(C)[C@@H]1O[C@@H]1N